# Calculated heats of reaction (isolated molecules, 298.15 K, ±0.02 to 0.05 eV)

reaction: type | reaction enthalpy (eV)
CC(C)c1ccc(Cl)c(-c2ccccc2)c1 + C -> CCC + Cc1ccc(Cl)c(-c2ccccc2)c1: exchange of groups with methane | 0.172
CC(C)c1ccc(Cl)c(-c2ccccc2)c1 + O[N+](=O)[O-] -> CC(C)c1ccc(Cl)c(-c2ccc([N+](=O)[O-])cc2)c1 + O: nitration of the aromatic ring with nitric acid | -1.331
CC(C)c1ccc(Cl)c(-c2ccccc2)c1 + ClCl -> CC(C)c1ccc(Cl)c(-c2ccccc2)c1Cl + Cl: chlorination of the aromatic ring | -1.182
CC(C)c1ccc(Cl)c(-c2ccccc2)c1 + ClCl -> CC(C)(Cl)c1ccc(Cl)c(-c2ccccc2)c1 + Cl: chlorination of a saturated carbon | -1.346
CC(C)c1ccc(Cl)c(-c2ccccc2)c1 + C -> CC + CCc1ccc(Cl)c(-c2ccccc2)c1: exchange of groups with methane | 0.170
CC(C)c1ccc(Cl)c(-c2ccccc2)c1 + O[N+](=O)[O-] -> CC(C)c1ccc(Cl)c(-c2ccccc2[N+](=O)[O-])c1 + O: nitration of the aromatic ring with nitric acid | -1.198
CC(C)c1ccc(Cl)c(-c2ccccc2)c1 + ClCl -> CC(C)c1cc(-c2ccccc2)c(Cl)cc1Cl + Cl: chlorination of the aromatic ring | -1.234
CC(C)c1ccc(Cl)c(-c2ccccc2)c1 + ClCl -> CC(CCl)c1ccc(Cl)c(-c2ccccc2)c1 + Cl: chlorination of a saturated carbon | -1.240
CS(=O)CO[SiH2]C1CCC1 + [H][H] -> CCC(C)[SiH2]OCS(C)=O: opening of the four-membered ring with hydrogen | -1.483
CS(=O)CO[SiH2]C1CCC1 + [H][H] -> CCCC[SiH2]OCS(C)=O: opening of the four-membered ring with hydrogen | -1.512
CS(=O)CO[SiH2]C1CCC1 + ClCl -> O=S(CCl)CO[SiH2]C1CCC1 + Cl: chlorination of a saturated carbon | -1.077
CS(=O)CO[SiH2]C1CCC1 + ClCl -> CS(=O)CO[SiH2]C1CC(Cl)C1 + Cl: chlorination of a saturated carbon | -1.400
COc1nc(C(C)(C)C)c[nH]1 + ClCl -> COc1nc(C(C)(C)C)c(Cl)[nH]1 + Cl: chlorination of the aromatic ring | -1.057
COc1nc(C(C)(C)C)c[nH]1 + ClCl -> CC(C)(C)c1c[nH]c(OCCl)n1 + Cl: chlorination of a saturated carbon | -1.265
COc1nc(C(C)(C)C)c[nH]1 + ClCl -> COc1nc(C(C)(C)CCl)c[nH]1 + Cl: chlorination of a saturated carbon | -1.273
COc1nc(C(C)(C)C)c[nH]1 + O[N+](=O)[O-] -> COc1nc(C(C)(C)C)c([N+](=O)[O-])[nH]1 + O: nitration of the aromatic ring with nitric acid | -1.216
COc1nc(C(C)(C)C)c[nH]1 + C -> CC + COc1nc(C(C)C)c[nH]1: exchange of groups with methane | 0.232
COCC1CCN1 + C -> CC1CCN1 + COC: exchange of groups with methane | 0.225
COCC1CCN1 + ClCl -> COCC1NCC1Cl + Cl: chlorination of a saturated carbon | -1.353
COCC1CCN1 + ClCl -> COC(Cl)C1CCN1 + Cl: chlorination of a saturated carbon | -1.557
C=Cc1ccnc(Cc2ccccc2)c1 + ClCl -> C=Cc1ccnc(C(Cl)c2ccccc2)c1 + Cl: chlorination of a saturated carbon | -1.209
C=Cc1ccnc(Cc2ccccc2)c1 + Br -> BrCCc1ccnc(Cc2ccccc2)c1: addition of hydrogen bromide to the C=C bond | -0.655
C=Cc1ccnc(Cc2ccccc2)c1 + O[N+](=O)[O-] -> C=Cc1cc(Cc2ccccc2)ncc1[N+](=O)[O-] + O: nitration of the aromatic ring with nitric acid | -1.114
C=Cc1ccnc(Cc2ccccc2)c1 + O[N+](=O)[O-] -> C=Cc1cc(Cc2ccccc2)nc([N+](=O)[O-])c1 + O: nitration of the aromatic ring with nitric acid | -1.283
C=Cc1ccnc(Cc2ccccc2)c1 + O -> CC(O)c1ccnc(Cc2ccccc2)c1: addition of water to the C=C bond | -0.432
C=Cc1ccnc(Cc2ccccc2)c1 + O -> OCCc1ccnc(Cc2ccccc2)c1: addition of water to the C=C bond | -0.346
C=Cc1ccnc(Cc2ccccc2)c1 + Br -> CC(Br)c1ccnc(Cc2ccccc2)c1: addition of hydrogen bromide to the C=C bond | -0.700
O=S(=O)(NC1CNC2SCCCCC12)c1cccc(NO)c1 + ClCl -> O=S(=O)(NC1CNC2SCCCCC12Cl)c1cccc(NO)c1 + Cl: chlorination of a saturated carbon | -1.288
O=S(=O)(NC1CNC2SCCCCC12)c1cccc(NO)c1 + ClCl -> O=S(=O)(NC1CNC2SCCCCC12)c1cc(NO)ccc1Cl + Cl: chlorination of the aromatic ring | -0.897
O=S(=O)(NC1CNC2SCCCCC12)c1cccc(NO)c1 + OO -> O=S1CCCCC2C(NS(=O)(=O)c3cccc(NO)c3)CNC21 + O: oxidation of the sulfur atom with hydrogen peroxide | -2.289
O=S(=O)(NC1CNC2SCCCCC12)c1cccc(NO)c1 + ClCl -> O=S(=O)(NC1CNC2SCCCCC12)c1ccc(Cl)c(NO)c1 + Cl: chlorination of the aromatic ring | -1.135
O=S(=O)(NC1CNC2SCCCCC12)c1cccc(NO)c1 + ClCl -> O=S(=O)(NC1CNC2(Cl)SCCCCC12)c1cccc(NO)c1 + Cl: chlorination of a saturated carbon | -1.466
O=S(=O)(NC1CNC2SCCCCC12)c1cccc(NO)c1 + O[N+](=O)[O-] -> O=[N+]([O-])c1cc(NO)cc(S(=O)(=O)NC2CNC3SCCCCC23)c1 + O: nitration of the aromatic ring with nitric acid | -1.071
O=S(=O)(NC1CNC2SCCCCC12)c1cccc(NO)c1 + O[N+](=O)[O-] -> O=[N+]([O-])c1ccc(S(=O)(=O)NC2CNC3SCCCCC23)cc1NO + O: nitration of the aromatic ring with nitric acid | -1.224